## Reaction enthalpies from bond strengths, computed (isolated molecules, 298.15 K, bond dissociation enthalpies in kcal/mol, ±0.6 kcal/mol)

CC(=O)OCC(=O)N(C)CO + hydrogen, [H][H] → methane, C + CC(=O)OCC(=O)NCO; broken C-N in CC(=O)OCC(=O)N(C)CO 91.0, H-H in hydrogen, [H][H] 104.1; formed C-H in methane, C 104.7, N-H in CC(=O)OCC(=O)NCO 109.6; ΔH 195.1 - 214.3 = -19.2 kcal/mol

COC(=O)CCc1cccc(C(N)=O)c1 + chlorine, ClCl → COC(=O)CC(Cl)c1cccc(C(N)=O)c1 + hydrogen chloride, Cl; broken C-H in COC(=O)CCc1cccc(C(N)=O)c1 90.0, Cl-Cl in chlorine, ClCl 57.8; formed C-Cl in COC(=O)CC(Cl)c1cccc(C(N)=O)c1 73.3, H-Cl in hydrogen chloride, Cl 103.0; ΔH 147.8 - 176.3 = -28.5 kcal/mol